## Computed isomers of C6H12O2 (gas phase, 298.15 K, ±0.8 kJ/mol)

| isomer | enthalpy above the lowest of these (kJ/mol) |
| --- | --- |
| O[C@H]1CCCC[C@@H]1O | 0.0 |
| O[C@H]1CCCC[C@H]1O | 1.2 |